**Calculated vibrations (gas phase, harmonic)**

**C=C/C=C/C=C\C=C/CC(C)=O, C11H14O**

Harmonic vibrations (cm^-1): 20, 38, 44, 74, 84, 140, 154, 187, 190, 221, 230, 357, 382, 409, 449, 488, 525, 557, 602, 658, 692, 747, 810, 830, 882, 907, 921, 944, 955, 965, 988, 1005, 1008, 1032, 1045, 1085, 1148, 1177, 1206, 1244, 1264, 1278, 1290, 1303, 1318, 1334, 1394, 1396, 1445, 1472, 1480, 1486, 1490, 1600, 1652, 1669, 1681, 1775, 3041, 3068, 3112, 3126, 3142, 3149, 3152, 3158, 3162, 3164, 3170, 3180, 3188, 3246
Zero-point energy: 573 kJ/mol
Entropy at 298.15 K (vibrations below 60 cm^-1 counted as 60): 489.9 J/(mol K)
Rotational constants (GHz): 3.279, 0.249, 0.244

**C=C/C=C/C=C\C=C\CC(C)=O, C11H14O**

Harmonic vibrations (cm^-1): 22, 35, 66, 70, 84, 137, 144, 165, 192, 220, 265, 301, 368, 388, 447, 471, 486, 542, 599, 656, 673, 771, 810, 868, 882, 898, 919, 952, 963, 979, 984, 1009, 1033, 1039, 1051, 1099, 1152, 1173, 1206, 1246, 1264, 1281, 1292, 1316, 1322, 1326, 1354, 1394, 1433, 1468, 1471, 1479, 1486, 1606, 1656, 1673, 1688, 1775, 3041, 3050, 3110, 3113, 3143, 3148, 3149, 3150, 3156, 3158, 3165, 3166, 3174, 3245
Zero-point energy: 572 kJ/mol
Entropy at 298.15 K (vibrations below 60 cm^-1 counted as 60): 493.9 J/(mol K)
Rotational constants (GHz): 2.365, 0.250, 0.235

**C=C(C)c1cccc(C2CCC2)c1, C13H16**

Harmonic vibrations (cm^-1): 34, 49, 88, 106, 156, 179, 215, 274, 310, 357, 361, 389, 469, 502, 532, 550, 612, 649, 703, 713, 740, 787, 808, 815, 904, 908, 912, 925, 935, 939, 955, 968, 993, 1015, 1022, 1036, 1042, 1068, 1104, 1129, 1147, 1190, 1205, 1230, 1249, 1254, 1261, 1270, 1286, 1294, 1344, 1355, 1388, 1415, 1440, 1467, 1484, 1491, 1492, 1505, 1515, 1531, 1630, 1650, 1683, 3035, 3055, 3060, 3064, 3069, 3097, 3115, 3121, 3130, 3134, 3152, 3172, 3182, 3188, 3203, 3241
Zero-point energy: 664 kJ/mol
Entropy at 298.15 K (vibrations below 60 cm^-1 counted as 60): 455.6 J/(mol K)
Rotational constants (GHz): 1.342, 0.500, 0.393

**C[C@H](CO)S[C@@H](Cc1[nH]nnc1/N=C/c1cc[nH]c1)OC(=O)O, C13H17N5O4S**

Harmonic vibrations (cm^-1): 10, 22, 29, 44, 45, 63, 69, 75, 96, 134, 142, 146, 162, 173, 212, 219, 235, 256, 268, 293, 314, 324, 354, 363, 382, 418, 430, 484, 495, 505, 537, 557, 588, 636, 637, 651, 658, 670, 701, 722, 739, 756, 776, 784, 799, 802, 855, 879, 903, 908, 952, 956, 966, 982, 1007, 1022, 1052, 1062, 1074, 1087, 1093, 1105, 1112, 1118, 1139, 1154, 1168, 1193, 1221, 1248, 1249, 1266, 1270, 1310, 1313, 1316, 1329, 1336, 1345, 1365, 1391, 1401, 1421, 1432, 1437, 1455, 1471, 1487, 1505, 1511, 1515, 1524, 1540, 1590, 1643, 1672, 1809, 3004, 3038, 3044, 3045, 3064, 3082, 3103, 3112, 3118, 3133, 3262, 3264, 3280, 3533, 3692, 3815, 3826
Zero-point energy: 822 kJ/mol
Entropy at 298.15 K (vibrations below 60 cm^-1 counted as 60): 664.4 J/(mol K)
Rotational constants (GHz): 0.358, 0.122, 0.098

**CC(=O)OOCC#N, C4H5NO3**

Harmonic vibrations (cm^-1): 38, 53, 84, 154, 193, 320, 348, 368, 454, 591, 634, 643, 855, 901, 927, 1019, 1023, 1066, 1080, 1215, 1290, 1376, 1405, 1478, 1483, 1489, 1846, 2301, 3071, 3082, 3138, 3154, 3180
Zero-point energy: 241 kJ/mol
Entropy at 298.15 K (vibrations below 60 cm^-1 counted as 60): 387.4 J/(mol K)
Rotational constants (GHz): 4.165, 1.251, 1.100